Computed positions (Å), relaxed molecules. Atoms in no particular order

atom x y z
H1 -1.423 0.064 -3.063
C2 1.310 1.030 0.464
H3 -0.765 -2.631 -1.515
O4 -1.088 -0.187 -0.552
H5 1.437 2.729 3.120
C6 -0.191 0.158 -1.299
H7 -1.836 -2.588 -2.954
H8 -1.912 1.940 2.727
C9 -0.371 0.005 -2.798
C10 -0.151 -0.868 2.430
H11 0.658 1.670 4.292
H12 0.209 0.729 -3.368
O13 0.038 -1.628 -4.779
Si14 0.184 0.910 1.978
C15 -0.823 -2.742 -2.594
H16 -0.665 -0.914 3.391
H17 -0.452 -3.717 -2.902
H18 -1.151 2.933 1.489
O19 1.564 -1.734 -2.821
C20 1.199 1.688 3.345
H21 -2.044 1.475 1.028
H22 2.141 1.156 3.492
C23 -1.380 1.905 1.775
H24 1.861 0.838 -1.575
C25 1.092 0.707 -0.823
H26 0.781 -1.426 2.526
S27 0.247 -1.572 -3.365
H28 2.303 1.425 0.665
H29 -0.772 -1.356 1.683

Bonds of each atom but hydrogen, with their lengths:
C2: Si14 1.891, C25 1.345, H28 1.087
O4: C6 1.217
C6: O4 1.217, C9 1.518, C25 1.474
C9: H1 1.086, C6 1.518, H12 1.089, S27 1.786
C10: Si14 1.865, H16 1.091, H26 1.091, H29 1.087
O13: S27 1.430
Si14: C2 1.891, C10 1.865, C20 1.872, C23 1.865
C15: H3 1.086, H7 1.086, H17 1.088, S27 1.763
O19: S27 1.434
C20: H5 1.091, H11 1.091, Si14 1.872, H22 1.092
C23: H8 1.091, Si14 1.865, H18 1.091, H21 1.088
C25: C2 1.345, C6 1.474, H24 1.084
S27: C9 1.786, O13 1.430, C15 1.763, O19 1.434

Double bonds: C2=C25, O4=C6, O13=S27, O19=S27

SMILES: C[Si](C)(C)/C=C\C(=O)CS(C)(=O)=O

Atoms in the order of the SMILES: C20, Si14, C10, C23, C2, C25, C6, O4, C9, S27, C15, O19, O13

atom x y z
C1 0.424 2.650 -0.059
O2 1.719 3.170 0.133
C3 -0.665 0.277 -0.356
F4 -2.527 -1.979 0.440
H5 -0.010 3.079 -0.965
C6 -1.403 -2.684 0.382
N7 1.579 0.508 -0.104
C8 -0.071 -0.957 -0.383
H9 -1.710 0.505 -0.452
F10 -0.844 -2.651 1.585
N11 1.255 -0.793 -0.226
C12 0.426 1.158 -0.172
H13 -0.211 2.945 0.780
H14 2.330 2.426 0.118
H15 1.963 -1.503 -0.219
F16 -1.697 -3.929 0.075
O17 -0.560 -2.221 -0.580

Bonds of each atom but hydrogen, with their lengths:
C1: O2 1.409, H5 1.092, C12 1.496, H13 1.093
O2: C1 1.409, H14 0.963
C3: C8 1.370, H9 1.074, C12 1.414
F4: C6 1.328
C6: F4 1.328, F10 1.327, F16 1.316, O17 1.360
N7: N11 1.346, C12 1.325
C8: C3 1.370, N11 1.345, O17 1.370
F10: C6 1.327
N11: N7 1.346, C8 1.345, H15 1.003
C12: C1 1.496, C3 1.414, N7 1.325
F16: C6 1.316
O17: C6 1.360, C8 1.370

Aromatic bonds: C3:C8, C3:C12, N7:N11, N7:C12, C8:N11

SMILES: OCc1cc(OC(F)(F)F)[nH]n1

Atoms in the order of the SMILES: O2, C1, C12, C3, C8, O17, C6, F16, F4, F10, N11, N7

atom x y z
H1 1.277 -1.931 -1.059
N2 0.097 1.715 -1.301
H3 -3.134 -1.308 2.659
O4 0.788 1.628 -3.485
H5 -0.961 1.227 1.627
C6 0.637 1.101 -2.403
C7 0.417 -0.302 0.028
N8 1.024 -0.240 -2.240
C9 -2.140 -1.216 2.296
H10 0.942 -0.434 2.097
H11 -0.910 2.639 0.662
H12 1.405 -0.679 -3.061
C13 0.353 -0.989 1.365
N14 -0.507 1.747 0.895
C15 -0.007 1.063 -0.170
C16 0.926 -0.908 -1.068
C17 -1.012 -1.135 1.881
H18 0.807 -1.976 1.280

Bonds of each atom but hydrogen, with their lengths:
N2: C6 1.372, C15 1.310
O4: C6 1.213
C6: N2 1.372, O4 1.213, N8 1.405
C7: C13 1.505, C15 1.443, C16 1.352
N8: C6 1.405, H12 1.006, C16 1.353
C9: H3 1.062, C17 1.205
C13: C7 1.505, H10 1.091, C17 1.467, H18 1.090
N14: H5 1.006, H11 1.006, C15 1.361
C15: N2 1.310, C7 1.443, N14 1.361
C16: H1 1.082, C7 1.352, N8 1.353
C17: C9 1.205, C13 1.467

Double bond: O4=C6
Triple bond: C9#C17
Aromatic bonds: N2:C6, N2:C15, C6:N8, C7:C15, C7:C16, N8:C16

SMILES: C#CCc1c[nH]c(=O)nc1N

Atoms in the order of the SMILES: C9, C17, C13, C7, C16, N8, C6, O4, N2, C15, N14

atom x y z
C1 -0.327 -0.056 0.801
F2 1.373 -1.520 -3.501
H3 -4.820 1.232 0.132
C4 -2.470 -0.164 1.915
F5 1.308 0.561 -2.946
C6 1.861 -0.155 -0.292
H7 -0.331 1.063 -1.042
O8 1.476 -1.037 -1.401
H9 -4.972 0.368 1.534
H10 5.009 0.205 0.166
C11 -0.907 0.724 -0.194
O12 3.587 -1.546 0.634
N13 -4.398 1.017 1.020
H14 -2.685 1.675 -0.908
H15 1.792 0.873 -0.635
H16 -0.688 -1.098 2.640
H17 1.264 -1.257 1.281
C18 -3.055 0.626 0.924
C19 1.821 -0.639 -2.629
C20 -1.126 -0.495 1.856
F21 3.148 -0.531 -2.782
O22 4.137 0.496 -0.131
C23 3.286 -0.504 0.122
C24 -2.254 1.064 -0.125
H25 -3.070 -0.514 2.746
N26 1.045 -0.389 0.816

Bonds of each atom but hydrogen, with their lengths:
C1: C11 1.391, C20 1.394, N26 1.412
F2: C19 1.318
C4: C18 1.396, C20 1.385, H25 1.083
F5: C19 1.343
C6: O8 1.468, H15 1.086, C23 1.524, N26 1.396
O8: C6 1.468, C19 1.336
C11: C1 1.391, H7 1.080, C24 1.391
O12: C23 1.199
N13: H3 1.006, H9 1.007, C18 1.402
C18: C4 1.396, N13 1.402, C24 1.391
C19: F2 1.318, F5 1.343, O8 1.336, F21 1.340
C20: C1 1.394, C4 1.385, H16 1.082
F21: C19 1.340
O22: H10 0.966, C23 1.337
C23: C6 1.524, O12 1.199, O22 1.337
C24: C11 1.391, H14 1.083, C18 1.391
N26: C1 1.412, C6 1.396, H17 1.009

Double bond: O12=C23
Aromatic bonds: C1:C11, C1:C20, C4:C18, C4:C20, C11:C24, C18:C24

SMILES: Nc1ccc(N[C@H](OC(F)(F)F)C(=O)O)cc1

Atoms in the order of the SMILES: N13, C18, C4, C20, C1, N26, C6, O8, C19, F21, F2, F5, C23, O12, O22, C11, C24